Conformers (calculated, isolated molecules, atoms numbered as in the SMILES, hydrogens last, ±0.004 eV):

**C#C/C=C\[C@H](CF)OC=C**

| conformer | shape | energy above the lowest (eV) |
| --- | --- | --- |
| 1 | C3-C4-C5-C6 -102°; C4-C5-C6-F7 173°; C4-C5-O8-C9 -78°; C5-O8-C9-C10 1° | 0.000 |
| 2 | C3-C4-C5-C6 -94°; C4-C5-C6-F7 -51°; C4-C5-O8-C9 -158°; C5-O8-C9-C10 0° | 0.060 |
| 3 | C3-C4-C5-C6 -83°; C4-C5-C6-F7 175°; C4-C5-O8-C9 -155°; C5-O8-C9-C10 -174° | 0.078 |
| 4 | C3-C4-C5-C6 -128°; C4-C5-C6-F7 62°; C4-C5-O8-C9 -71°; C5-O8-C9-C10 173° | 0.084 |
| 5 | C3-C4-C5-C6 -97°; C4-C5-C6-F7 -54°; C4-C5-O8-C9 -162°; C5-O8-C9-C10 -160° | 0.117 |

**C#C/C=C/[C@H](OC=C)[C@H]1CO1**

| conformer | shape | energy above the lowest (eV) |
| --- | --- | --- |
| 1 | C3-C4-C5-O6 4°; C4-C5-O6-C7 83°; C5-O6-C7-C8 -7°; C4-C5-C9-C10 -140° | 0.000 |
| 2 | C3-C4-C5-O6 -133°; C4-C5-O6-C7 77°; C5-O6-C7-C8 -1°; C4-C5-C9-C10 -37° | 0.023 |
| 3 | C3-C4-C5-O6 -4°; C4-C5-O6-C7 157°; C5-O6-C7-C8 -1°; C4-C5-C9-C10 -130° | 0.040 |
| 4 | C3-C4-C5-O6 -1°; C4-C5-O6-C7 156°; C5-O6-C7-C8 177°; C4-C5-C9-C10 102° | 0.041 |
| 5 | C3-C4-C5-O6 -125°; C4-C5-O6-C7 157°; C5-O6-C7-C8 2°; C4-C5-C9-C10 -40° | 0.057 |

**C#C/C=C/[C@H](OC=C)[C@@H]1CO1**

| conformer | shape | energy above the lowest (eV) |
| --- | --- | --- |
| 1 | C3-C4-C5-O6 2°; C4-C5-O6-C7 160°; C5-O6-C7-C8 7°; C4-C5-C9-C10 -72° | 0.000 |
| 2 | C3-C4-C5-O6 -137°; C4-C5-O6-C7 77°; C5-O6-C7-C8 -2°; C4-C5-C9-C10 -88° | 0.013 |
| 3 | C3-C4-C5-O6 2°; C4-C5-O6-C7 80°; C5-O6-C7-C8 -172°; C4-C5-C9-C10 27° | 0.025 |
| 4 | C3-C4-C5-O6 -133°; C4-C5-O6-C7 77°; C5-O6-C7-C8 0°; C4-C5-C9-C10 137° | 0.032 |
| 5 | C3-C4-C5-O6 -5°; C4-C5-O6-C7 156°; C5-O6-C7-C8 160°; C4-C5-C9-C10 25° | 0.056 |